Bonds broken and formed (calculated, isolated molecules, 298.15 K, bond dissociation enthalpies in kcal/mol, ±0.5 kcal/mol):

C#CC1COC(Br)C1 + Cl (hydrogen chloride) → ClC1COC(Br)C1 + C#C (acetylene): ΔH 10.5 kcal/mol
  broken: C-C in C#CC1COC(Br)C1 122.4, Cl-H in Cl (hydrogen chloride) 103.0
  formed: C-Cl in ClC1COC(Br)C1 81.7, C-H in C#C (acetylene) 133.2

C#CC1COC(C#N)C1 + S (hydrogen sulfide) → C#CC1COC(S)C1 + C#N (hydrogen cyanide): ΔH 5.3 kcal/mol
  broken: C-C in C#CC1COC(C#N)C1 111.9, S-H in S (hydrogen sulfide) 90.9
  formed: C-S in C#CC1COC(S)C1 71.2, C-H in C#N (hydrogen cyanide) 126.3